**Reaction thermochemistry (calculated, isolated molecules, 298.15 K, from a machine-learned potential, ±3 kJ/mol)**

reaction: ΔH (kJ/mol); ΔG (kJ/mol)
N=C(CB(O)O)OC(F)(F)F + C = CCB(O)O + N=COC(F)(F)F: 48.6; 34.7
N=C(CB(O)O)OC(F)(F)F + ClCl = N=C(OC(F)(F)F)C(Cl)B(O)O + Cl: -104.1; -100.6
N=C(CB(O)O)OC(F)(F)F + [H][H] = NC(CB(O)O)OC(F)(F)F: -102.1; -64.7
N=C(CB(O)O)OC(F)(F)F + C = CB(O)O + CC(=N)OC(F)(F)F: 12.6; -1.0
N=C(CB(O)O)c1ccccc1 + [H][H] = NC(CB(O)O)c1ccccc1: -74.5; -38.4
N=C(CB(O)O)c1ccccc1 + O[N+](=O)[O-] = N=C(CB(O)O)c1ccccc1[N+](=O)[O-] + O: -100.8; -92.7
N=C(CB(O)O)c1ccccc1 + ClCl = N=C(CB(O)O)c1ccc(Cl)cc1 + Cl: -121.3; -119.1
N=C(CB(O)O)c1ccccc1 + ClCl = N=C(CB(O)O)c1cccc(Cl)c1 + Cl: -120.7; -118.3
N=C(CB(O)O)c1ccccc1 + ClCl = N=C(c1ccccc1)C(Cl)B(O)O + Cl: -101.5; -98.5
N=C(CB(O)O)c1ccccc1 + O[N+](=O)[O-] = N=C(CB(O)O)c1ccc([N+](=O)[O-])cc1 + O: -109.8; -104.8
N=C(CB(O)O)c1ccccc1 + C = Cc1ccccc1 + N=CCB(O)O: 33.2; 19.0
N=C(CB(O)O)c1ccccc1 + C = CCB(O)O + N=Cc1ccccc1: 53.4; 40.3
N=C(CBr)C(F)F + N = N=C(CN)C(F)F + Br: 18.1; 19.5
N=C(CBr)C(F)F + C = CBr + CC(=N)C(F)F: 5.8; -0.4
N=C(CBr)C(F)F + [H][H] = NC(CBr)C(F)F: -111.3; -72.5
N=C(CBr)C(F)F + ClCl = N=C(CBr)C(F)(F)Cl + Cl: -108.4; -103.5
N=C(CBr)C(F)F + Cl = N=C(CCl)C(F)F + Br: 8.7; 8.5
N=C(CBr)C(F)F + ClCl = N=C(C(F)F)C(Cl)Br + Cl: -91.5; -88.1
N=C(CBr)C(F)F + C = CC(F)F + N=CCBr: 7.5; -0.7
N=C(CC(=O)O)c1ccco1 + ClCl = N=C(CC(=O)O)c1occc1Cl + Cl: -101.7; -98.1
N=C(CC(=O)O)c1ccco1 + C = CCC(=N)c1ccco1 + O=CO: 40.4; 30.1
N=C(CC(=O)O)c1ccco1 = CC(=N)c1ccco1 + O=C=O: -29.5; -75.8
N=C(CC(=O)O)c1ccco1 + CO = COC(=O)CC(=N)c1ccco1 + O: -7.8; -4.4
N=C(CC(=O)O)c1ccco1 + ClCl = N=C(CC(=O)O)c1ccc(Cl)o1 + Cl: -108.3; -106.2
N=C(CC(=O)O)c1ccco1 + C = Cc1ccco1 + N=CCC(=O)O: 39.3; 28.4
N=C(CC(=O)O)c1ccco1 + O[N+](=O)[O-] = N=C(CC(=O)O)c1cc([N+](=O)[O-])co1 + O: -100.7; -95.2
N=C(CC(=O)O)c1ccco1 + ClCl = N=C(c1ccco1)C(Cl)C(=O)O + Cl: -94.7; -91.3
N=C(CC(F)F)C(F)(F)F + ClCl = N=C(CC(F)(F)Cl)C(F)(F)F + Cl: -119.2; -114.4
N=C(CC(F)F)C(F)(F)F + ClCl = N=C(C(Cl)C(F)F)C(F)(F)F + Cl: -100.9; -98.0
N=C(CC(F)F)C(F)(F)F + C = CCC(F)F + N=CC(F)(F)F: 19.2; 8.6
N=C(CC(F)F)C(F)(F)F + C = CC(=N)C(F)(F)F + CC(F)F: -10.7; -21.2
N=C(CC(F)F)C(F)(F)F + [H][H] = NC(CC(F)F)C(F)(F)F: -118.5; -80.5
N=C(CC(N)=O)c1ccc(N)cc1 + O[N+](=O)[O-] = N=C(CC(N)=O)c1ccc(N)c([N+](=O)[O-])c1 + O: -132.0; -125.9
N=C(CC(N)=O)c1ccc(N)cc1 + ClCl = N=C(CC(N)=O)c1ccc(N)cc1Cl + Cl: -109.1; -106.6
N=C(CC(N)=O)c1ccc(N)cc1 + C = CCC(=N)c1ccc(N)cc1 + NC=O: 44.9; 33.6
N=C(CC(N)=O)c1ccc(N)cc1 + O = N + N=C(CC(=O)O)c1ccc(N)cc1: 7.9; 8.5
N=C(CC(N)=O)c1ccc(N)cc1 + C = CC(=N)c1ccc(N)cc1 + CC(N)=O: 15.9; -0.4
N=C(CC(N)=O)c1ccc(N)cc1 + [H][H] = NC(=O)CC(N)c1ccc(N)cc1: -77.1; -42.2
N=C(CC(N)=O)c1ccc(N)cc1 + O[N+](=O)[O-] = N=C(CC(N)=O)c1ccc(N)cc1[N+](=O)[O-] + O: -105.0; -97.6
N=C(CC(N)=O)c1ccc(N)cc1 + ClCl = N=C(CC(N)=O)c1ccc(N)c(Cl)c1 + Cl: -121.5; -118.8